# Deprotonation enthalpies, computed (isolated molecules, 298.15 K, ±0.5 kcal/mol)

## CC=C(NN)C1CN1

ion formed         atom  deprotonation enthalpy (kcal/mol)
CC=C([N-]N)C1CN1   N     364.3
CC=C(NN)C1C[N-]1   N     376.8
CC=C(N[NH-])C1CN1  N     379.4

## CCC(O)C1CCC1

ion formed       atom  deprotonation enthalpy (kcal/mol)
CCC([O-])C1CCC1  O     371.7

## CCC(O)C1CNCO1

ion formed        atom  deprotonation enthalpy (kcal/mol)
CCC([O-])C1CNCO1  O     364.9
CCC(O)C1C[N-]CO1  N     376.9